# Enthalpies of isomers, calculated (isolated molecules, 298.15 K)

## C12H16FOP (±3 kJ/mol)

isomer: enthalpy above the lowest of these (kJ/mol)
CP(C)[C@H](CC=O)Cc1ccc(F)cc1: 4.2
CP(C)C[C@H](CC=O)c1ccc(F)cc1: 0.0

## C11H11NO3S (±3 kJ/mol)

CS(=O)(=O)[C@H](C=O)Cc1ccc(C#N)cc1: 162.9
COc1ccc([C@H]2C(=O)NC(=O)[C@@H]2S)cc1: 43.4
CC(=O)c1cccc2cc(S(C)(=O)=O)[nH]c12: 80.2
CC(=O)c1cc2cccc(S(C)(=O)=O)c2[nH]1: 67.3
CS(=O)(=O)/C=C(\O)Cc1ccc(C#N)cc1: 152.6
C#C[C@H](NC(=O)c1ccccc1)S(C)(=O)=O: 258.4
C=C(CO/C=C\S)c1ccc([N+](=O)[O-])cc1: 488.0
CC(=O)C[C@H]1C(=O)NC(=O)[C@H]1c1cccs1: 0.0

## C14H13N (±1 kJ/mol)

C#C[C@@H]1C=C[C@@H](c2ccc(N)cc2)C=C1: 1.1
C#C[C@@H]1C=C[C@H](c2ccc(N)cc2)C=C1: 0.0

## C9H12O2 (±2 kJ/mol)

CC[C@H](O)/C=C/c1ccco1: 0.0
CC(=O)C/C=C/C=C/[C@H]1CO1: 112.7
CC#CCC(=O)/C=C/COC: 167.1